**Conformers, calculated (isolated molecules, atoms numbered as in the SMILES, hydrogens last, machine-learned potential, ±0.4 kJ/mol)**

**CC(C)[C@H]1CCc2cnc3c(c2C1)CC3**

conformer: shape, relative energy (kJ/mol)
1: C1-C2-C4-C5 65°, 0.0
2: C1-C2-C4-C5 174°, 0.4
3: C1-C2-C4-C5 54°, 1.9
4: C1-C2-C4-C5 150°, 11.1
5: C1-C2-C4-C5 -78°, 11.8

**CC(C)[C@H]1CCc2nnc(O)nc21**

1: C1-C2-C4-C5 -60°; N9-C10-O11-H26 0°, 0.0
2: C1-C2-C4-C5 -72°; N9-C10-O11-H26 0°, 2.3
3: C1-C2-C4-C5 -173°; N9-C10-O11-H26 0°, 3.7
4: C1-C2-C4-C5 65°; N9-C10-O11-H26 -180°, 6.3
5: C1-C2-C4-C5 175°; N9-C10-O11-H26 -180°, 8.3